Calculated positions (Å) and forces (kJ/mol/Å, ±0.9), one bond to hydrogen stretched or pressed. Atoms in the order of the SMILES, hydrogens last

molecule,bond,relaxed length (Å),length (Å),"force on H, away from its neighbour (kJ/mol/Å)",energy above the relaxed shape (kJ/mol)
C=CC[C@](C)(N)C#N,C5–H15,1.089,1.416,-435.6,96.1

**C=CC[C@](C)(N)C#N**

atom x y z Fx Fy Fz
C1 0.516 -2.534 -0.891 -1.1 1.3 0.2
C2 -0.229 -1.434 -0.998 -0.2 -3.3 1.8
C3 0.315 -0.045 -0.884 5.3 10.3 -3.9
C4 -0.167 0.687 0.380 -13.8 14.3 32.9
C5 0.380 2.110 0.411 -108.2 155.9 292.2
N6 0.323 -0.033 1.546 0.7 -4.1 -1.7
C7 -1.652 0.753 0.351 1.4 0.6 0.1
N8 -2.809 0.791 0.349 -1.3 -0.7 -0.7
H9 1.584 -2.474 -0.727 0.8 0.4 0.4
H10 0.078 -3.518 -0.974 0.1 0.1 -0.4
H11 -1.297 -1.526 -1.161 -1.0 0.5 -0.1
H12 1.403 -0.067 -0.837 1.7 -1.1 -0.5
H13 0.017 0.546 -1.751 0.4 -0.8 -1.1
H14 0.033 2.676 -0.450 -11.8 15.9 20.8
H15 -0.041 2.778 1.586 129.9 -204.4 -362.1
H16 1.467 2.063 0.404 -3.3 12.5 25.1
H17 0.018 -0.998 1.518 0.0 -0.6 -1.1
H18 -0.036 0.380 2.397 0.5 3.2 -2.2